**Conformers of CC(=O)N[C@H]1C=CCC[C@H]1F (computed, isolated molecules, atoms numbered as in the SMILES, hydrogens last, machine-learned potential, ±0.1 kcal/mol)**

{"conformer": "1", "shape": "C1-C2-N4-C5 -175°; C2-N4-C5-C6 90°", "energy_above_the_lowest_kcal_per_mol": 0.00}
{"conformer": "2", "shape": "C1-C2-N4-C5 169°; C2-N4-C5-C6 71°", "energy_above_the_lowest_kcal_per_mol": 1.99}
{"conformer": "3", "shape": "C1-C2-N4-C5 -10°; C2-N4-C5-C6 150°", "energy_above_the_lowest_kcal_per_mol": 3.42}
{"conformer": "4", "shape": "C1-C2-N4-C5 14°; C2-N4-C5-C6 85°", "energy_above_the_lowest_kcal_per_mol": 3.63}